Distorted molecules, computed positions (bohr) and forces (hartree/bohr, ±0.00018). Atoms in the order of the SMILES, hydrogens last

**C=C(C)/C=C\[C@@H](C=O)c1ccc(F)cc1**

Energy above the relaxed shape: 0.0145 hartree

atom x y z Fx Fy Fz
C1 4.461 0.956 0.971 0.0005 -0.0002 -0.0001
C2 3.427 2.884 2.238 0.0001 0.0004 0.0001
C3 4.807 4.234 4.320 -0.0006 -0.0004 -0.0001
C4 0.906 3.891 1.627 -0.0001 0.0002 0.0000
C5 -1.225 2.577 1.264 -0.0002 -0.0001 -0.0001
C6 -1.502 -0.233 1.462 0.0008 -0.0004 0.0004
C7 -3.887 -0.950 2.894 0.0000 -0.0003 0.0001
O8 -5.509 0.513 3.538 0.0002 -0.0002 -0.0002
C9 -1.647 -1.568 -1.076 0.0017 0.0032 0.0078
C10 -3.390 -0.778 -2.891 0.0149 0.0120 0.0467
C11 -3.449 -2.067 -5.060 -0.0884 0.0386 -0.0953
C12 -2.013 -4.046 -5.664 0.0362 -0.0362 0.0068
F13 -2.189 -5.245 -7.893 -0.0038 0.0059 0.0024
C14 -0.275 -4.894 -3.909 0.0052 -0.0061 -0.0006
C15 -0.109 -3.636 -1.607 0.0003 -0.0002 0.0004
H16 6.331 0.276 1.442 -0.0001 0.0000 0.0001
H17 3.498 0.076 -0.600 -0.0002 -0.0001 0.0000
H18 5.020 6.232 3.858 0.0000 0.0003 0.0001
H19 6.674 3.430 4.620 0.0002 -0.0001 0.0001
H20 3.747 4.132 6.085 0.0002 0.0000 -0.0001
H21 0.769 5.936 1.556 0.0001 0.0000 0.0000
H22 -2.949 3.613 0.884 0.0002 0.0000 0.0001
H23 0.094 -1.036 2.499 -0.0001 0.0002 0.0003
H24 -4.079 -2.996 3.267 0.0000 0.0002 0.0001
H25 -4.620 0.807 -2.496 -0.0003 -0.0016 -0.0036
H26 -4.922 -1.415 -6.623 0.0330 -0.0151 0.0341
H27 0.911 -6.495 -4.347 0.0008 -0.0003 0.0010
H28 1.251 -4.266 -0.214 -0.0003 0.0001 -0.0002

**C=CCC(=O)NCB(O)O**

Energy above the relaxed shape: 0.0382 hartree

atom x y z Fx Fy Fz
C1 3.266 -4.960 -2.991 -0.0126 0.0135 0.0149
C2 1.386 -4.547 -1.270 0.0254 0.0061 -0.0075
C3 1.723 -3.031 1.212 0.0380 -0.0023 -0.0780
C4 -0.156 -1.043 1.316 0.0495 0.0759 0.0140
O5 -2.360 -1.380 1.150 -0.0729 -0.0199 -0.0066
N6 0.773 1.418 1.607 -0.0052 -0.0765 -0.0151
C7 -0.878 3.524 1.921 0.0461 0.0282 0.0544
B8 -2.701 4.273 -0.158 0.0033 0.0917 -0.0128
O9 -4.265 2.776 -1.252 -0.0257 -0.0844 -0.0099
O10 -2.876 6.903 -0.811 -0.0078 -0.0270 -0.0063
H11 2.858 -5.991 -4.756 0.0051 0.0061 0.0134
H12 5.190 -4.104 -2.730 -0.0217 -0.0125 -0.0027
H13 -0.517 -5.218 -1.541 -0.0013 -0.0045 -0.0044
H14 3.653 -2.312 1.130 -0.0012 0.0020 0.0073
H15 1.556 -4.312 2.622 -0.0079 -0.0351 0.0512
H16 2.657 1.453 1.650 0.0037 0.0156 0.0031
H17 0.547 5.018 2.367 -0.0197 0.0011 -0.0074
H18 -1.883 3.333 3.761 -0.0004 -0.0015 -0.0109
H19 -3.908 1.018 -0.507 -0.0134 0.0296 -0.0172
H20 -4.186 7.150 -2.124 0.0187 -0.0061 0.0207

**N#Cc1ccc(/C=C/C=C\CF)cc1**

Energy above the relaxed shape: 0.0142 hartree

atom x y z Fx Fy Fz
N1 -7.349 1.842 -9.098 0.0014 0.0000 0.0015
C2 -6.073 1.218 -7.431 -0.0019 -0.0040 0.0000
C3 -4.495 0.443 -5.373 0.0165 0.0431 -0.0045
C4 -2.717 2.119 -4.365 0.0017 0.0085 -0.0026
C5 -1.189 1.367 -2.384 0.0004 0.0006 0.0001
C6 -1.393 -1.064 -1.354 0.0054 -0.0015 0.0063
C7 0.165 -1.944 0.749 0.0007 0.0008 0.0004
C8 1.748 -0.533 2.151 0.0000 0.0005 0.0002
C9 3.212 -1.600 4.203 -0.0001 -0.0004 0.0001
C10 4.774 -0.348 5.762 0.0004 0.0006 -0.0001
C11 5.307 2.414 5.711 -0.0004 0.0000 -0.0001
F12 7.906 2.795 5.587 0.0001 0.0000 0.0001
C13 -3.172 -2.722 -2.395 0.0344 0.0033 0.0344
C14 -4.580 -1.859 -4.301 -0.0901 -0.0831 -0.0528
H15 -2.545 3.994 -5.154 0.0010 0.0007 0.0007
H16 0.190 2.683 -1.648 -0.0003 -0.0004 -0.0001
H17 -0.022 -3.933 1.214 0.0000 0.0000 0.0000
H18 1.939 1.466 1.760 0.0000 -0.0003 -0.0001
H19 2.992 -3.617 4.489 0.0000 -0.0001 0.0001
H20 5.760 -1.392 7.218 0.0001 -0.0001 0.0001
H21 4.650 3.328 7.439 0.0001 -0.0002 -0.0002
H22 4.467 3.362 4.093 0.0000 0.0000 0.0002
H23 -3.346 -4.607 -1.628 -0.0025 0.0005 -0.0029
H24 -6.087 -3.281 -5.166 0.0333 0.0314 0.0192

**CC(C)/N=C\C=C\CC#N**

Energy above the relaxed shape: 0.0136 hartree

atom x y z Fx Fy Fz
C1 1.442 4.276 0.082 0.0000 0.0004 -0.0001
C2 2.765 1.786 0.655 0.0003 0.0001 -0.0010
C3 5.546 2.194 1.239 0.0003 0.0002 -0.0001
N4 1.579 0.652 2.876 0.0002 0.0010 -0.0047
C5 -0.308 -0.821 2.609 0.0001 -0.0037 0.0375
C6 -1.638 -1.675 0.452 0.0576 0.0566 -0.1002
C7 -3.547 -3.177 0.348 -0.0445 -0.0376 0.0197
C8 -5.009 -4.094 -1.905 0.0027 0.0018 -0.0012
C9 -4.086 -3.051 -4.291 0.0004 0.0003 -0.0002
N10 -3.320 -2.201 -6.150 0.0000 0.0000 -0.0001
H11 2.376 5.245 -1.477 -0.0001 -0.0002 0.0003
H12 1.498 5.492 1.744 0.0001 0.0000 -0.0001
H13 -0.529 3.970 -0.426 -0.0001 -0.0002 0.0000
H14 2.620 0.548 -0.994 -0.0003 0.0000 -0.0002
H15 6.511 3.019 -0.384 -0.0002 -0.0002 0.0003
H16 5.745 3.463 2.848 0.0000 -0.0001 0.0000
H17 6.460 0.412 1.710 0.0001 0.0000 0.0000
H18 -1.120 -1.593 4.338 0.0030 0.0018 0.0060
H19 -0.924 -0.876 -1.524 -0.0147 -0.0168 0.0427
H20 -4.199 -3.894 2.154 -0.0059 -0.0045 0.0001
H21 -4.923 -6.153 -2.019 0.0004 0.0007 0.0006
H22 -7.002 -3.603 -1.708 0.0005 0.0003 0.0006

**N[C@@](O)(F)CCO**

Energy above the relaxed shape: 0.0577 hartree

atom x y z Fx Fy Fz
N1 4.162 -1.022 1.678 -0.0793 -0.0296 -0.1509
C2 1.531 0.105 1.074 0.0348 0.0277 0.0207
O3 0.204 0.433 3.287 -0.0061 -0.0176 -0.0101
F4 1.882 2.632 0.185 0.0159 0.0068 -0.0006
C5 0.104 -0.977 -1.111 -0.0112 -0.0223 0.0663
C6 -2.139 0.431 -1.877 -0.0636 -0.0406 0.0022
O7 -4.096 0.317 0.195 -0.0135 0.0488 -0.0250
H8 4.562 -0.196 3.164 0.0419 0.0511 0.0770
H9 5.256 -0.687 -0.068 -0.0220 -0.0015 0.0628
H10 -1.576 0.623 2.774 0.0125 -0.0014 0.0066
H11 -0.419 -2.810 -0.470 -0.0081 -0.0207 -0.0010
H12 1.425 -1.194 -2.467 0.0368 -0.0054 -0.0555
H13 -3.068 -0.538 -3.447 0.0047 -0.0052 -0.0006
H14 -1.793 2.196 -2.592 0.0095 0.0516 -0.0014
H15 -5.496 1.650 -0.185 0.0477 -0.0417 0.0096

**CC(=O)CCOC(F)(F)F**

Energy above the relaxed shape: 0.1249 hartree

atom x y z Fx Fy Fz
C1 -3.962 -0.385 -4.564 -0.0837 0.0204 0.1636
C2 -2.754 -0.978 -1.960 -0.0280 -0.0467 0.0643
O3 -3.807 -2.498 -0.363 0.0403 0.0591 -0.0649
C4 -0.198 0.381 -1.124 0.0012 -0.1248 -0.0558
C5 0.493 -0.433 1.445 0.1130 0.0019 -0.0603
O6 2.952 1.031 1.872 0.0203 -0.0089 0.0270
C7 4.083 0.729 4.292 -0.0464 -0.0782 -0.0997
F8 4.663 -2.053 4.593 -0.0081 0.0732 0.0025
F9 2.627 1.439 6.035 -0.0383 -0.0032 0.0522
F10 5.994 2.094 4.306 0.0694 0.0175 0.0033
H11 -5.687 -1.339 -4.660 -0.0208 -0.0181 -0.0091
H12 -4.242 1.546 -4.608 -0.0090 0.0433 -0.0022
H13 -2.680 -0.762 -5.652 0.1316 -0.0491 -0.1374
H14 -0.632 2.156 -1.224 -0.0166 0.1120 -0.0064
H15 1.382 -0.104 -2.655 -0.0328 0.0114 0.0361
H16 1.270 -2.278 1.396 -0.0179 -0.0246 0.0146
H17 -0.380 0.369 2.858 -0.0743 0.0148 0.0722